**Isomers of C4H9NSi, computed (gas phase, 298.15 K, machine-learned potential, ±1.2 kJ/mol)**

isomer,enthalpy above the lowest of these (kJ/mol)
[SiH3]N1C=CCC1,0
C=CC(=N)C[SiH3],55
N/C=C/C=C/[SiH3],63
C=C/C=N/C[SiH3],104
NCC=C=C[SiH3],141
C=C[C@@H]1N[C@H]1[SiH3],152
C#C[C@@H](N)C[SiH3],156
C#CC[C@@H](N)[SiH3],168